**Vibrations (computed, gas phase, harmonic)**

CC(C)c1cc(Cc2ccccc2)ncn1, C14H16N2

Vibrational wavenumbers, cm⁻¹: 16, 28, 34, 53, 120, 162, 177, 227, 227, 266, 290, 302, 324, 331, 411, 452, 453, 479, 579, 598, 623, 630, 637, 712, 762, 792, 802, 847, 861, 877, 882, 931, 936, 948, 961, 980, 989, 995, 1007, 1007, 1019, 1050, 1089, 1100, 1137, 1168, 1172, 1195, 1199, 1202, 1212, 1236, 1267, 1328, 1329, 1335, 1350, 1362, 1370, 1398, 1413, 1423, 1471, 1488, 1493, 1499, 1502, 1508, 1523, 1535, 1587, 1633, 1634, 1656, 3037, 3038, 3044, 3049, 3092, 3113, 3116, 3124, 3129, 3170, 3172, 3182, 3187, 3196, 3201, 3208
Zero-point energy: 710 kJ/mol
Entropy at 298.15 K (vibrations below 60 cm^-1 counted as 60): 503.3 J/(mol K)
Rotational constants (GHz): 0.885, 0.306, 0.261

CCc1cc(C(C)=O)nc(S)n1, C8H10N2OS

Vibrational wavenumbers, cm⁻¹: 33, 41, 102, 141, 146, 158, 167, 197, 260, 295, 325, 334, 378, 450, 464, 524, 549, 607, 658, 683, 792, 804, 857, 893, 905, 939, 977, 1000, 1022, 1046, 1088, 1094, 1127, 1211, 1232, 1287, 1316, 1344, 1392, 1409, 1422, 1438, 1466, 1473, 1491, 1506, 1517, 1586, 1622, 1764, 2722, 3044, 3057, 3059, 3105, 3125, 3129, 3134, 3172, 3223
Zero-point energy: 444 kJ/mol
Entropy at 298.15 K (vibrations below 60 cm^-1 counted as 60): 462.4 J/(mol K)
Rotational constants (GHz): 0.899, 0.663, 0.395